Electron affinities of radicals (computed, gas phase, 298.15 K, ±0.5 kcal/mol)

radical	anion	electron affinity (kcal/mol)
CN(CC(C)(C)C)C(=O)[CH]Br	CN(CC(C)(C)C)C(=O)[CH-]Br	44.5
CC(=O)CC(=O)c1cccc([NH])c1	CC(=O)CC(=O)c1cccc([NH-])c1	49.2
CC([CH]C(=O)O)C=O	CC(C=O)[CH-]C(=O)O	51.7
CS(=O)(=O)[C](N)C(=O)OCO	CS(=O)(=O)[C-](N)C(=O)OCO	52.2
[CH2]C(=O)CC(=O)c1cccc(N)c1	[CH2-]C(=O)CC(=O)c1cccc(N)c1	53.5
[CH2]S(=O)(=O)C(N)C(=O)OCO	[CH2-]S(=O)(=O)C(N)C(=O)OCO	63.8
CC(=O)[CH]C(=O)c1cccc(N)c1	CC(=O)[CH-]C(=O)c1cccc(N)c1	66.7
CC(C=O)CC([O])=O	CC(C=O)CC(=O)[O-]	85.7